Calculated geometry (gas phase, Å, at the energy minimum):

CC(C)(C)C/C=C\[SiH3], C7H16Si

Rotational constants (GHz): 2.899, 0.893, 0.819

24
CC(C)(C)C/C=C\[SiH3]
C 0.885 1.310 -1.574
C 0.103 0.083 -1.111
C 1.068 -0.960 -0.553
C -0.652 -0.510 -2.297
C -0.933 0.471 -0.034
C -0.362 1.191 1.148
C -0.112 0.672 2.360
Si -0.385 -1.068 2.947
H 1.562 1.043 -2.386
H 1.484 1.729 -0.765
H 0.212 2.088 -1.939
H 1.618 -0.572 0.304
H 1.791 -1.254 -1.315
H 0.530 -1.856 -0.236
H -1.334 0.223 -2.730
H 0.042 -0.829 -3.075
H -1.238 -1.378 -1.990
H -1.447 -0.436 0.287
H -1.681 1.116 -0.506
H -0.120 2.237 0.982
H 0.318 1.352 3.092
H -1.328 -1.814 2.092
H 0.895 -1.807 2.975
H -0.918 -1.032 4.324

O=C(O)C/N=C/CCc1ccccc1, C11H13NO2

Rotational constants (GHz): 0.921, 0.518, 0.377

27
O=C(O)C/N=C/CCc1ccccc1
O 1.038 -1.063 4.140
C 1.000 -0.672 3.007
O 0.868 -1.502 1.967
C 1.123 0.804 2.656
N 0.865 1.034 1.250
C 0.079 1.978 0.936
C -0.265 2.305 -0.481
C 0.352 1.375 -1.521
C -0.187 -0.033 -1.481
C -1.554 -0.280 -1.607
C -2.050 -1.578 -1.571
C -1.184 -2.654 -1.412
C 0.182 -2.422 -1.298
C 0.673 -1.121 -1.334
H 0.843 -0.969 1.154
H 2.155 1.083 2.876
H 0.469 1.367 3.326
H -0.381 2.607 1.707
H 0.051 3.336 -0.667
H -1.355 2.317 -0.567
H 0.166 1.801 -2.509
H 1.432 1.348 -1.381
H -2.241 0.547 -1.740
H -3.113 -1.749 -1.668
H -1.569 -3.663 -1.375
H 0.864 -3.250 -1.169
H 1.737 -0.944 -1.239

CCNC(=O)c1cccc(N(CC)CN[Si](C)(C)C)n1, C14H26N4OSi

Rotational constants (GHz): 0.370, 0.201, 0.155

46
CCNC(=O)c1cccc(N(CC)CN[Si](C)(C)C)n1
C 2.260 -2.678 -4.383
C 0.851 -2.309 -3.945
N 0.767 -2.020 -2.529
C 0.692 -3.009 -1.615
O 0.633 -4.196 -1.901
C 0.677 -2.540 -0.184
C 0.639 -3.481 0.826
C 0.638 -3.006 2.137
C 0.668 -1.649 2.380
C 0.690 -0.760 1.281
N 0.697 0.597 1.440
C 0.630 1.207 2.752
C 1.986 1.321 3.435
C 0.705 1.442 0.249
N -0.518 1.456 -0.515
Si -1.974 2.249 -0.020
C -2.816 1.434 1.440
C -3.124 2.185 -1.482
C -1.545 4.006 0.440
N 0.700 -1.216 0.021
H 2.597 -3.555 -3.834
H 2.280 -2.908 -5.448
H 2.953 -1.859 -4.195
H 0.493 -1.433 -4.485
H 0.172 -3.134 -4.150
H 0.884 -1.088 -2.170
H 0.617 -4.530 0.576
H 0.620 -3.696 2.969
H 0.685 -1.281 3.394
H -0.071 0.652 3.378
H 0.199 2.201 2.626
H 1.880 1.767 4.424
H 2.657 1.945 2.846
H 2.449 0.341 3.547
H 1.521 1.115 -0.393
H 0.927 2.453 0.589
H -0.638 0.570 -0.986
H -3.041 0.388 1.222
H -3.755 1.934 1.682
H -2.189 1.456 2.333
H -3.294 1.152 -1.794
H -2.712 2.728 -2.332
H -4.096 2.616 -1.239
H -0.859 4.057 1.288
H -1.085 4.531 -0.397
H -2.447 4.550 0.726

O=C=C(CCC(=O)O)c1ccc(C(F)(F)F)cc1, C12H9F3O3

Rotational constants (GHz): 0.876, 0.177, 0.163

27
O=C=C(CCC(=O)O)c1ccc(C(F)(F)F)cc1
O -1.344 3.248 1.288
C -1.198 2.308 0.628
C -1.042 1.218 -0.109
C -1.378 1.305 -1.580
C -0.140 1.447 -2.457
C 0.498 2.798 -2.290
O 0.010 3.734 -1.712
O 1.701 2.859 -2.890
C -0.509 0.003 0.518
C -0.351 -1.169 -0.226
C 0.152 -2.326 0.359
C 0.509 -2.330 1.698
C 1.018 -3.575 2.354
F 2.035 -3.317 3.186
F 0.068 -4.175 3.089
F 1.447 -4.475 1.465
C 0.357 -1.170 2.457
C -0.142 -0.021 1.874
H -2.033 2.156 -1.755
H -1.935 0.414 -1.869
H -0.395 1.339 -3.514
H 0.606 0.684 -2.236
H 2.032 3.756 -2.753
H -0.621 -1.192 -1.272
H 0.268 -3.222 -0.234
H 0.635 -1.168 3.501
H -0.248 0.871 2.478